Deprotonation enthalpies of N#Cc1ccc(C2C3C(CCO)C23)cc1 (computed, gas phase, 298.15 K, from a machine-learned potential, ±0.6 kcal/mol)

ion formed	atom	deprotonation enthalpy (kcal/mol)
N#Cc1ccc(C2C3C(CC[O-])C23)cc1	O	363.7